Computed effects of one substituent (isolated molecules, 298.15 K, machine-learned potential, ±3 kJ/mol):

Bond dissociation enthalpy:

| substituent | molecule | product | bond dissociation enthalpy (kJ/mol) |
| --- | --- | --- | --- |
| carboxy | COC(=O)COC(=O)c1cccc(C(=O)O)c1 | COC(=O)CO[C]=O + O=C(O)c1c[c]ccc1 | 456.1 |
| hydroxymethyl | COC(=O)COC(=O)c1cccc(CO)c1 | COC(=O)CO[C]=O + OCc1c[c]ccc1 | 456.3 |
| aminomethyl | COC(=O)COC(=O)c1cccc(CN)c1 | COC(=O)CO[C]=O + NCc1c[c]ccc1 | 457.0 |
| amino | COC(=O)COC(=O)c1cccc(N)c1 | COC(=O)CO[C]=O + Nc1c[c]ccc1 | 456.5 |
| isopropyl | COC(=O)COC(=O)c1cccc(C(C)C)c1 | COC(=O)CO[C]=O + CC(C)c1c[c]ccc1 | 456.7 |
| nitro | COC(=O)COC(=O)c1cccc([N+](=O)[O-])c1 | COC(=O)CO[C]=O + O=[N+]([O-])c1c[c]ccc1 | 455.8 |
| hydroxy | COC(=O)COC(=O)c1cccc(O)c1 | COC(=O)CO[C]=O + Oc1c[c]ccc1 | 456.8 |
| mercapto | COC(=O)COC(=O)c1cccc(S)c1 | COC(=O)CO[C]=O + Sc1c[c]ccc1 | 455.4 |
| dimethylamino | COC(=O)COC(=O)c1cccc(N(C)C)c1 | COC(=O)CO[C]=O + CN(C)c1c[c]ccc1 | 456.9 |
| cyano | COC(=O)COC(=O)c1cccc(C#N)c1 | COC(=O)CO[C]=O + N#Cc1c[c]ccc1 | 455.7 |
| cyclopropyl | COC(=O)COC(=O)c1cccc(C2CC2)c1 | COC(=O)CO[C]=O + [c]1cccc(C2CC2)c1 | 457.2 |
| acetamido | COC(=O)COC(=O)c1cccc(NC(C)=O)c1 | COC(=O)CO[C]=O + CC(=O)Nc1c[c]ccc1 | 457.6 |

| substituent | molecule | product | bond dissociation enthalpy (kJ/mol) |
| --- | --- | --- | --- |
| ethynyl | C#CCC#CC | C#C[CH]C#CC + [H] | 335.8 |
| aminomethyl | CC#CCCN | CC#C[CH]CN + [H] | 374.9 |
| acetyl | CC#CCC(C)=O | CC#C[CH]C(C)=O + [H] | 346.0 |
| H | CC#CC | [CH2]C#CC + [H] | 379.9 |
| dimethylamino | CC#CCN(C)C | CC#C[CH]N(C)C + [H] | 342.4 |
| benzyl | CC#CCCc1ccccc1 | CC#C[CH]Cc1ccccc1 + [H] | 372.4 |
| formyl | CC#CCC=O | CC#C[CH]C=O + [H] | 342.2 |
| cyclopropyl | CC#CCC1CC1 | CC#C[CH]C1CC1 + [H] | 360.2 |
| methyl | CC#CCC | CC#C[CH]C + [H] | 369.7 |
| fluoromethyl | CC#CCCF | CC#C[CH]CF + [H] | 376.5 |
| cyano | CC#CCC#N | CC#C[CH]C#N + [H] | 347.6 |
| acetoxy | CC#CCOC(C)=O | CC#C[CH]OC(C)=O + [H] | 365.0 |

Deprotonation enthalpy:

| substituent | molecule | product | deprotonation enthalpy (kJ/mol) |
| --- | --- | --- | --- |
| nitro | O=C(O)c1cccc(S(=O)(=O)NC[N+](=O)[O-])c1 | O=C(O)c1cccc(S(=O)(=O)N[CH-][N+](=O)[O-])c1 | 1404.1 |
| carboxy | O=C(O)CNS(=O)(=O)c1cccc(C(=O)O)c1 | O=C(O)[CH-]NS(=O)(=O)c1cccc(C(=O)O)c1 | 1441.9 |
| methoxycarbonyl | COC(=O)CNS(=O)(=O)c1cccc(C(=O)O)c1 | COC(=O)[CH-]NS(=O)(=O)c1cccc(C(=O)O)c1 | 1416.1 |
| acetyl | CC(=O)CNS(=O)(=O)c1cccc(C(=O)O)c1 | CC(=O)[CH-]NS(=O)(=O)c1cccc(C(=O)O)c1 | 1425.6 |
| formyl | O=CCNS(=O)(=O)c1cccc(C(=O)O)c1 | O=C[CH-]NS(=O)(=O)c1cccc(C(=O)O)c1 | 1385.5 |
| carbamoyl | NC(=O)CNS(=O)(=O)c1cccc(C(=O)O)c1 | NC(=O)[CH-]NS(=O)(=O)c1cccc(C(=O)O)c1 | 1410.0 |
| cyano | N#CCNS(=O)(=O)c1cccc(C(=O)O)c1 | N#C[CH-]NS(=O)(=O)c1cccc(C(=O)O)c1 | 1459.3 |
| methylsulfonyl | CS(=O)(=O)CNS(=O)(=O)c1cccc(C(=O)O)c1 | CS(=O)(=O)[CH-]NS(=O)(=O)c1cccc(C(=O)O)c1 | 1460.1 |